## Reaction enthalpies from bond strengths, computed (isolated molecules, 298.15 K, bond dissociation enthalpies in kJ/mol, ±1.8 kJ/mol)

C=CCSC=CCC + hydrogen, [H][H] -> C=CCSC=C + ethane, CC; broken C-C in C=CCSC=CCC 420.8, H-H in hydrogen, [H][H] 435.4; formed C-H in C=CCSC=C 464.5, C-H in ethane, CC 422.8; ΔH 856.2 - 887.3 = -31.1 kJ/mol

C=CC(=C)SC + hydrogen bromide, Br -> bromomethane, CBr + C=CC(=C)S; broken C-S in C=CC(=C)SC 282.5, Br-H in hydrogen bromide, Br 364.7; formed C-Br in bromomethane, CBr 293.5, S-H in C=CC(=C)S 341.9; ΔH 647.2 - 635.4 = 11.8 kJ/mol

CC#CC1C=C1 + hydrogen chloride, Cl -> CC#CC1C=C1Cl + hydrogen, [H][H]; broken C-H in CC#CC1C=C1 448.3, Cl-H in hydrogen chloride, Cl 431.1; formed C-Cl in CC#CC1C=C1Cl 373.8, H-H in hydrogen, [H][H] 435.4; ΔH 879.4 - 809.2 = 70.2 kJ/mol